Calculated conformers (gas phase, atoms numbered as in the SMILES, hydrogens last, ±0.1 kcal/mol)

CN(C)c1cscc1S(C)(=O)=O:

| conformer | shape | ΔE (kcal/mol) |
| --- | --- | --- |
| 1 | C1-N2-C4-C5 20°; C7-C8-S9-C10 -117° | 0.00 |
| 2 | C1-N2-C4-C5 -98°; C7-C8-S9-C10 -96° | 4.85 |

COC(=O)c1cscc1C(=O)O:

| conformer | shape | ΔE (kcal/mol) |
| --- | --- | --- |
| 1 | C1-O2-C3-O4 0°; O2-C3-C5-C6 0°; C8-C9-C10-O11 0°; C9-C10-O12-H18 0°; hydrogen bond O12-H···O4 1.64 Å | 0.00 |
| 2 | C1-O2-C3-O4 6°; O2-C3-C5-C6 -138°; C8-C9-C10-O11 -150°; C9-C10-O12-H18 -176° | 3.76 |
| 3 | C1-O2-C3-O4 1°; O2-C3-C5-C6 31°; C8-C9-C10-O11 35°; C9-C10-O12-H18 -179° | 4.25 |
| 4 | C1-O2-C3-O4 0°; O2-C3-C5-C6 -35°; C8-C9-C10-O11 145°; C9-C10-O12-H18 177° | 4.34 |
| 5 | C1-O2-C3-O4 4°; O2-C3-C5-C6 -141°; C8-C9-C10-O11 32°; C9-C10-O12-H18 179° | 4.39 |

COC(=O)c1cscc1C(C)(C)C:

| conformer | shape | ΔE (kcal/mol) |
| --- | --- | --- |
| 1 | C1-O2-C3-O4 0°; O2-C3-C5-C6 0°; C8-C9-C10-C11 -119° | 0.00 |
| 2 | C1-O2-C3-O4 0°; O2-C3-C5-C6 7°; C8-C9-C10-C11 -121° | 0.02 |
| 3 | C1-O2-C3-O4 -3°; O2-C3-C5-C6 142°; C8-C9-C10-C11 -107° | 2.13 |

COC(=O)c1cscc1C(C)C:

| conformer | shape | ΔE (kcal/mol) |
| --- | --- | --- |
| 1 | C1-O2-C3-O4 1°; O2-C3-C5-C6 5°; C8-C9-C10-C11 -104° | 0.00 |
| 2 | C1-O2-C3-O4 0°; O2-C3-C5-C6 2°; C8-C9-C10-C11 -22° | 0.03 |
| 3 | C1-O2-C3-O4 -1°; O2-C3-C5-C6 169°; C8-C9-C10-C11 -18° | 1.23 |
| 4 | C1-O2-C3-O4 0°; O2-C3-C5-C6 0°; C8-C9-C10-C11 116° | 1.77 |
| 5 | C1-O2-C3-O4 -1°; O2-C3-C5-C6 165°; C8-C9-C10-C11 -110° | 3.65 |